Proton affinities, computed (isolated molecules, 298.15 K, ±0.02 eV):

CC(C)(C)CS(=O)(=O)NCBr

{"ion_formed": "CC(C)(C)CS(=O)(=[OH+])NCBr", "atom": "O", "proton_affinity_ev": 8.313}

CC(C)(C)CS(=O)(=O)NCC(=O)O

{"ion_formed": "CC(C)(C)CS(=O)(=[OH+])NCC(=O)O", "atom": "O", "proton_affinity_ev": 8.876}
{"ion_formed": "CC(C)(C)CS(=O)(=O)NCC(O)=[OH+]", "atom": "O", "proton_affinity_ev": 8.828}

CC(C)(C)CS(=O)(=O)NCC(F)(F)F

{"ion_formed": "CC(C)(C)CS(=O)(=[OH+])NCC(F)(F)F", "atom": "O", "proton_affinity_ev": 8.371}

CC(C)(C)CS(=O)(=O)NCC=O

{"ion_formed": "CC(C)(C)CS(=O)(=[OH+])NCC=O", "atom": "O", "proton_affinity_ev": 8.809}

CC(C)(C)CS(=O)(=O)NCCN

{"ion_formed": "CC(C)(C)CS(=O)(=O)NCC[NH3+]", "atom": "N", "proton_affinity_ev": 9.856}

CC(C)(C)CS(=O)(=O)NCCO

{"ion_formed": "CC(C)(C)CS(=O)(=[OH+])NCCO", "atom": "O", "proton_affinity_ev": 9.102}